Conformers, calculated (isolated molecules, atoms numbered as in the SMILES, hydrogens last, ±0.004 eV)

**C=C(/C=C/[SiH3])C(F)F**

| conformer | shape | energy above the lowest (eV) |
| --- | --- | --- |
| 1 | C1-C2-C3-C4 -178°; C1-C2-C6-F7 -3° | 0.000 |
| 2 | C1-C2-C3-C4 32°; C1-C2-C6-F7 -123° | 0.058 |
| 3 | C1-C2-C3-C4 31°; C1-C2-C6-F7 -3° | 0.093 |

**C=C(/C=C\[SiH3])C(F)F**

| conformer | shape | energy above the lowest (eV) |
| --- | --- | --- |
| 1 | C1-C2-C3-C4 42°; C1-C2-C6-F7 122° | 0.000 |
| 2 | C1-C2-C3-C4 41°; C1-C2-C6-F7 -118° | 0.035 |
| 3 | C1-C2-C3-C4 -180°; C1-C2-C6-F7 -123° | 0.036 |
| 4 | C1-C2-C3-C4 -176°; C1-C2-C6-F7 129° | 0.089 |

**C=C(/C=C/[SiH3])C1CC1**

| conformer | shape | energy above the lowest (eV) |
| --- | --- | --- |
| 1 | C1-C2-C3-C4 177°; C1-C2-C6-C7 -26° | 0.000 |
| 2 | C1-C2-C3-C4 -36°; C1-C2-C6-C7 -21° | 0.122 |
| 3 | C1-C2-C3-C4 -30°; C1-C2-C6-C7 97° | 0.138 |

**C=C(/C=C\[SiH3])C1CC1**

| conformer | shape | energy above the lowest (eV) |
| --- | --- | --- |
| 1 | C1-C2-C3-C4 176°; C1-C2-C6-C7 -97° | 0.000 |
| 2 | C1-C2-C3-C4 -43°; C1-C2-C6-C7 -23° | 0.038 |
| 3 | C1-C2-C3-C4 45°; C1-C2-C6-C7 -95° | 0.049 |

**C=C(/C=C/[SiH3])C1CCC1**

| conformer | shape | energy above the lowest (eV) |
| --- | --- | --- |
| 1 | C1-C2-C3-C4 176°; C1-C2-C6-C7 6° | 0.000 |
| 2 | C1-C2-C3-C4 -178°; C1-C2-C6-C7 2° | 0.109 |
| 3 | C1-C2-C3-C4 -37°; C1-C2-C6-C7 -118° | 0.118 |
| 4 | C1-C2-C3-C4 180°; C1-C2-C6-C7 125° | 0.123 |
| 5 | C1-C2-C3-C4 -34°; C1-C2-C6-C7 -119° | 0.133 |

**C=C(/C=C\[SiH3])C1CCC1**

| conformer | shape | energy above the lowest (eV) |
| --- | --- | --- |
| 1 | C1-C2-C3-C4 -46°; C1-C2-C6-C7 117° | 0.000 |
| 2 | C1-C2-C3-C4 45°; C1-C2-C6-C7 12° | 0.010 |
| 3 | C1-C2-C3-C4 46°; C1-C2-C6-C7 -5° | 0.046 |
| 4 | C1-C2-C3-C4 44°; C1-C2-C6-C7 100° | 0.064 |
| 5 | C1-C2-C3-C4 -45°; C1-C2-C6-C7 48° | 0.085 |